Computed positions (Å), relaxed molecules. Atoms in the order of the SMILES, hydrogens last

C1: at (1.861, -1.001, 1.232)
C2: at (1.220, 0.350, 1.123)
C3: at (2.020, 1.409, 0.970)
N4: at (1.591, 2.793, 0.883)
O5: at (0.458, 3.065, 0.505)
O6: at (2.435, 3.624, 1.193)
C7: at (-0.283, 0.355, 1.220)
C8: at (-0.907, -0.210, -0.037)
C9: at (-1.471, -1.483, -0.045)
C10: at (-2.035, -2.004, -1.206)
C11: at (-2.036, -1.252, -2.374)
C12: at (-1.472, 0.021, -2.375)
C13: at (-0.909, 0.538, -1.215)
H14: at (1.645, -1.432, 2.211)
H15: at (1.438, -1.669, 0.482)
H16: at (2.939, -0.955, 1.098)
H17: at (3.095, 1.346, 0.963)
H18: at (-0.556, -0.281, 2.064)
H19: at (-0.658, 1.355, 1.405)
H20: at (-1.478, -2.069, 0.866)
H21: at (-2.473, -2.992, -1.195)
H22: at (-2.474, -1.652, -3.277)
H23: at (-1.474, 0.612, -3.279)
H24: at (-0.477, 1.529, -1.212)

Bonds of each atom but hydrogen, with their lengths:
C1: C2 1.499, H14 1.091, H15 1.090, H16 1.087
C2: C1 1.499, C3 1.336, C7 1.506
C3: C2 1.336, N4 1.452, H17 1.077
N4: C3 1.452, O5 1.225, O6 1.224
O5: N4 1.225
O6: N4 1.224
C7: C2 1.506, C8 1.513, H18 1.091, H19 1.084
C8: C7 1.513, C9 1.392, C13 1.395
C9: C8 1.392, C10 1.392, H20 1.083
C10: C9 1.392, C11 1.389, H21 1.081
C11: C10 1.389, C12 1.392, H22 1.080
C12: C11 1.392, C13 1.389, H23 1.080
C13: C8 1.395, C12 1.389, H24 1.081

Double bonds: C2=C3, N4=O5
Aromatic bonds: C8:C9, C8:C13, C9:C10, C10:C11, C11:C12, C12:C13

SMILES: C/C(=C/[N+](=O)[O-])Cc1ccccc1

---

C1: at (-1.591, -1.130, 1.681)
C2: at (-1.293, 0.097, 1.254)
C3: at (-1.281, 0.508, -0.186)
C4: at (0.121, 0.877, -0.670)
C5: at (1.105, -0.266, -0.576)
Cl6: at (0.659, -1.625, -1.661)
C7: at (2.524, 0.121, -0.937)
O8: at (2.887, 1.264, -1.048)
H9: at (-1.863, -1.911, 0.984)
H10: at (-1.575, -1.379, 2.732)
H11: at (-1.017, 0.857, 1.978)
H12: at (-1.926, 1.379, -0.322)
H13: at (-1.685, -0.296, -0.801)
H14: at (0.088, 1.232, -1.701)
H15: at (0.527, 1.693, -0.068)
H16: at (1.111, -0.697, 0.427)
H17: at (3.213, -0.725, -1.088)

Bonds of each atom but hydrogen, with their lengths:
C1: C2 1.333, H9 1.082, H10 1.080
C2: C1 1.333, C3 1.498, H11 1.085
C3: C2 1.498, C4 1.528, H12 1.092, H13 1.090
C4: C3 1.528, C5 1.511, H14 1.091, H15 1.092
C5: C4 1.511, Cl6 1.795, C7 1.514, H16 1.092
Cl6: C5 1.795
C7: C5 1.514, O8 1.204, H17 1.101
O8: C7 1.204

Double bonds: C1=C2, C7=O8

SMILES: C=CCC[C@@H](Cl)C=O

---

C1: at (-1.721, 0.271, -2.251)
C2: at (-0.266, 0.189, -1.912)
O3: at (0.354, -0.849, -1.874)
C4: at (0.426, 1.513, -1.572)
C5: at (0.406, 1.710, -0.079)
O6: at (-0.232, 2.557, 0.497)
C7: at (1.314, 0.782, 0.738)
O8: at (2.406, 0.474, 0.325)
C9: at (0.774, 0.320, 2.067)
S10: at (-0.448, -0.961, 1.808)
C11: at (0.470, -2.288, 1.105)
O12: at (-1.351, -0.458, 0.807)
O13: at (-0.941, -1.358, 3.089)
H14: at (-2.126, -0.725, -2.397)
H15: at (-2.247, 0.771, -1.437)
H16: at (-1.855, 0.872, -3.151)
H17: at (1.462, 1.436, -1.900)
H18: at (-0.079, 2.359, -2.032)
H19: at (1.567, -0.068, 2.700)
H20: at (0.217, 1.116, 2.561)
H21: at (-0.258, -3.078, 0.933)
H22: at (0.905, -1.968, 0.162)
H23: at (1.223, -2.614, 1.817)

Bonds of each atom but hydrogen, with their lengths:
C1: C2 1.496, H14 1.085, H15 1.091, H16 1.090
C2: C1 1.496, O3 1.210, C4 1.532
O3: C2 1.210
C4: C2 1.532, C5 1.506, H17 1.089, H18 1.087
C5: C4 1.506, O6 1.207, C7 1.534
O6: C5 1.207
C7: C5 1.534, O8 1.207, C9 1.507
O8: C7 1.207
C9: C7 1.507, S10 1.789, H19 1.086, H20 1.090
S10: C9 1.789, C11 1.760, O12 1.439, O13 1.429
C11: S10 1.760, H21 1.088, H22 1.087, H23 1.086
O12: S10 1.439
O13: S10 1.429

Double bonds: C2=O3, C5=O6, C7=O8, S10=O12, S10=O13

SMILES: CC(=O)CC(=O)C(=O)CS(C)(=O)=O

---

N1: at (3.750, 1.871, 2.121)
C2: at (2.604, 1.771, 2.237)
C3: at (1.162, 1.637, 2.370)
C4: at (0.475, 0.384, 1.929)
C5: at (0.838, 0.422, 0.476)
C6: at (-0.041, -0.305, -0.486)
C7: at (-0.608, 0.361, -1.571)
C8: at (-1.414, -0.310, -2.482)
C9: at (-1.642, -1.660, -2.290)
F10: at (-2.424, -2.317, -3.161)
C11: at (-1.093, -2.357, -1.228)
C12: at (-0.290, -1.669, -0.329)
C13: at (0.287, 1.636, 1.156)
H14: at (0.760, 2.120, 3.251)
H15: at (-0.239, -0.220, 2.458)
H16: at (1.898, 0.428, 0.231)
H17: at (-0.416, 1.417, -1.708)
H18: at (-1.861, 0.195, -3.325)
H19: at (-1.297, -3.412, -1.119)
H20: at (0.151, -2.198, 0.506)
H21: at (-0.603, 2.207, 0.964)

Bonds of each atom but hydrogen, with their lengths:
N1: C2 1.156
C2: N1 1.156, C3 1.454
C3: C2 1.454, C4 1.495, C13 1.496, H14 1.082
C4: C3 1.495, C5 1.498, C13 1.483, H15 1.074
C5: C4 1.498, C6 1.492, C13 1.497, H16 1.088
C6: C5 1.492, C7 1.394, C12 1.395
C7: C6 1.394, C8 1.389, H17 1.082
C8: C7 1.389, C9 1.383, H18 1.080
C9: C8 1.383, F10 1.342, C11 1.384
F10: C9 1.342
C11: C9 1.384, C12 1.388, H19 1.080
C12: C6 1.395, C11 1.388, H20 1.082
C13: C3 1.496, C4 1.483, C5 1.497, H21 1.075

Triple bond: N1#C2
Aromatic bonds: C6:C7, C6:C12, C7:C8, C8:C9, C9:C11, C11:C12

SMILES: N#C[C@@H]1[C@@H]2[C@@H](c3ccc(F)cc3)[C@H]12

---

N1: at (1.215, 1.398, 3.107)
C2: at (0.210, 1.168, 2.584)
C3: at (-1.040, 0.837, 1.897)
C4: at (-0.955, -0.493, 1.153)
C5: at (-0.724, -1.699, 2.059)
O6: at (-0.181, -2.714, 1.206)
C7: at (0.370, -2.146, 0.100)
O8: at (0.891, -2.795, -0.757)
C9: at (0.194, -0.637, 0.159)
C10: at (-0.005, -0.011, -1.200)
C11: at (-0.002, 1.534, -1.314)
C12: at (0.741, 1.381, -2.659)
C13: at (1.163, -0.034, -2.210)
H14: at (-1.841, 0.809, 2.636)
H15: at (-1.268, 1.644, 1.201)
H16: at (-1.897, -0.632, 0.617)
H17: at (-1.633, -2.092, 2.506)
H18: at (0.000, -1.473, 2.845)
H19: at (1.113, -0.243, 0.612)
H20: at (-0.905, -0.419, -1.665)
H21: at (0.649, 1.974, -0.556)
H22: at (-0.959, 2.053, -1.311)
H23: at (1.525, 2.099, -2.887)
H24: at (0.041, 1.341, -3.492)
H25: at (1.177, -0.836, -2.941)
H26: at (2.120, -0.016, -1.687)

Bonds of each atom but hydrogen, with their lengths:
N1: C2 1.156
C2: N1 1.156, C3 1.464
C3: C2 1.464, C4 1.526, H14 1.090, H15 1.090
C4: C3 1.526, C5 1.526, C9 1.526, H16 1.093
C5: C4 1.526, O6 1.433, H17 1.087, H18 1.092
O6: C5 1.433, C7 1.360
C7: O6 1.360, O8 1.195, C9 1.520
O8: C7 1.195
C9: C4 1.526, C7 1.520, C10 1.509, H19 1.098
C10: C9 1.509, C11 1.549, C13 1.544, H20 1.092
C11: C10 1.549, C12 1.544, H21 1.092, H22 1.089
C12: C11 1.544, C13 1.543, H23 1.087, H24 1.089
C13: C10 1.544, C12 1.543, H25 1.085, H26 1.091

Double bond: C7=O8
Triple bond: N1#C2

SMILES: N#CC[C@@H]1COC(=O)[C@H]1C1CCC1

---

C1: at (1.408, 2.823, 2.418)
S2: at (2.017, 1.394, 1.589)
O3: at (2.739, 1.797, 0.422)
O4: at (2.615, 0.528, 2.556)
C5: at (0.507, 0.614, 1.027)
O6: at (-0.383, 0.440, 1.988)
C7: at (0.375, 0.224, -0.258)
C8: at (-0.832, -0.483, -0.659)
O9: at (-1.741, -0.692, 0.150)
C10: at (-0.977, -0.924, -2.094)
C11: at (-1.661, -2.267, -2.201)
O12: at (-0.757, -3.225, -1.670)
H13: at (0.887, 3.453, 1.702)
H14: at (0.757, 2.507, 3.227)
H15: at (2.289, 3.331, 2.805)
H16: at (-1.136, -0.041, 1.550)
H17: at (1.171, 0.427, -0.957)
H18: at (-0.001, -0.963, -2.576)
H19: at (-1.571, -0.164, -2.607)
H20: at (-2.592, -2.248, -1.631)
H21: at (-1.888, -2.483, -3.247)
H22: at (-1.226, -4.048, -1.530)

Bonds of each atom but hydrogen, with their lengths:
C1: S2 1.761, H13 1.087, H14 1.085, H15 1.088
S2: C1 1.761, O3 1.430, O4 1.429, C5 1.790
O3: S2 1.430
O4: S2 1.429
C5: S2 1.790, O6 1.321, C7 1.349
O6: C5 1.321, H16 0.995
C7: C5 1.349, C8 1.455, H17 1.079
C8: C7 1.455, O9 1.235, C10 1.508
O9: C8 1.235
C10: C8 1.508, C11 1.511, H18 1.089, H19 1.093
C11: C10 1.511, O12 1.420, H20 1.092, H21 1.092
O12: C11 1.420, H22 0.958

Double bonds: S2=O3, S2=O4, C5=C7, C8=O9

SMILES: CS(=O)(=O)/C(O)=C/C(=O)CCO

---

C1: at (-1.761, 1.288, -0.470)
C2: at (-0.580, 0.760, -0.793)
C3: at (0.724, 1.324, -0.340)
S4: at (1.466, 0.227, 0.941)
C5: at (0.323, 0.482, 2.248)
C6: at (-0.595, -0.435, 2.586)
N7: at (-0.751, -1.642, 1.936)
C8: at (-1.729, -2.547, 2.273)
C9: at (-1.711, -3.814, 1.457)
O10: at (-2.519, -2.348, 3.172)
C11: at (1.756, 1.536, -1.458)
C12: at (1.248, 2.592, -2.434)
C13: at (2.119, 0.253, -2.198)
H14: at (-1.826, 2.183, 0.134)
H15: at (-2.688, 0.837, -0.795)
H16: at (-0.540, -0.149, -1.382)
H17: at (0.549, 2.281, 0.155)
H18: at (0.382, 1.406, 2.806)
H19: at (-1.280, -0.286, 3.407)
H20: at (-0.135, -1.828, 1.160)
H21: at (-1.457, -3.624, 0.415)
H22: at (-0.966, -4.493, 1.873)
H23: at (-2.685, -4.285, 1.522)
H24: at (2.659, 1.917, -0.976)
H25: at (1.999, 2.798, -3.196)
H26: at (1.017, 3.526, -1.922)
H27: at (0.341, 2.251, -2.934)
H28: at (2.469, -0.525, -1.519)
H29: at (1.263, -0.137, -2.751)
H30: at (2.910, 0.452, -2.919)

Bonds of each atom but hydrogen, with their lengths:
C1: C2 1.333, H14 1.082, H15 1.081
C2: C1 1.333, C3 1.491, H16 1.084
C3: C2 1.491, S4 1.843, C11 1.536, H17 1.092
S4: C3 1.843, C5 1.755
C5: S4 1.755, C6 1.341, H18 1.081
C6: C5 1.341, N7 1.380, H19 1.080
N7: C6 1.380, C8 1.374, H20 1.008
C8: N7 1.374, C9 1.507, O10 1.213
C9: C8 1.507, H21 1.089, H22 1.090, H23 1.084
O10: C8 1.213
C11: C3 1.536, C12 1.525, C13 1.525, H24 1.092
C12: C11 1.525, H25 1.090, H26 1.090, H27 1.090
C13: C11 1.525, H28 1.090, H29 1.091, H30 1.089

Double bonds: C1=C2, C5=C6, C8=O10

SMILES: C=C[C@@H](S/C=C\NC(C)=O)C(C)C

---

C1: at (3.663, -1.019, 0.155)
C2: at (3.076, -0.412, -1.093)
O3: at (3.736, 0.225, -1.888)
N4: at (1.723, -0.623, -1.241)
C5: at (0.894, -0.082, -2.241)
N6: at (1.253, 0.673, -3.195)
C7: at (-0.548, -0.496, -2.086)
C8: at (-1.114, -0.113, -0.741)
C9: at (-1.613, -1.073, 0.132)
C10: at (-2.113, -0.711, 1.379)
C11: at (-2.113, 0.624, 1.755)
C12: at (-2.598, 1.019, 3.118)
F13: at (-3.501, 0.159, 3.598)
F14: at (-3.159, 2.232, 3.116)
F15: at (-1.591, 1.060, 4.005)
C16: at (-1.616, 1.598, 0.891)
C17: at (-1.121, 1.229, -0.348)
H18: at (4.735, -1.112, 0.024)
H19: at (3.469, -0.357, 0.998)
H20: at (3.230, -1.993, 0.377)
H21: at (1.260, -1.123, -0.500)
H22: at (2.257, 0.840, -3.151)
H23: at (-1.095, -0.013, -2.893)
H24: at (-0.629, -1.576, -2.222)
H25: at (-1.624, -2.113, -0.165)
H26: at (-2.507, -1.462, 2.049)
H27: at (-1.623, 2.637, 1.189)
H28: at (-0.731, 1.981, -1.022)

Bonds of each atom but hydrogen, with their lengths:
C1: C2 1.507, H18 1.084, H19 1.089, H20 1.089
C2: C1 1.507, O3 1.214, N4 1.377
O3: C2 1.214
N4: C2 1.377, C5 1.407, H21 1.007
C5: N4 1.407, N6 1.268, C7 1.508
N6: C5 1.268, H22 1.019
C7: C5 1.508, C8 1.509, H23 1.088, H24 1.092
C8: C7 1.509, C9 1.390, C17 1.398
C9: C8 1.390, C10 1.391, H25 1.082
C10: C9 1.391, C11 1.387, H26 1.081
C11: C10 1.387, C12 1.500, C16 1.394
C12: C11 1.500, F13 1.336, F14 1.336, F15 1.343
F13: C12 1.336
F14: C12 1.336
F15: C12 1.343
C16: C11 1.394, C17 1.384, H27 1.081
C17: C8 1.398, C16 1.384, H28 1.083

Double bonds: C2=O3, C5=N6
Aromatic bonds: C8:C9, C8:C17, C9:C10, C10:C11, C11:C16, C16:C17

SMILES: CC(=O)NC(=N)Cc1ccc(C(F)(F)F)cc1